# Isomers (computed, gas phase, 298.15 K, ±0.3 kcal/mol)

## C14H16O2

| isomer | enthalpy above the lowest of these (kcal/mol) |
| --- | --- |
| COC(=O)/C=C/[C@H]1C[C@H]1c1ccc(C)cc1 | 0.0 |
| COC(=O)/C=C/[C@H]1C[C@@H]1c1ccc(C)cc1 | 0.0 |
| COC(=O)/C=C\[C@H]1C[C@@H]1c1ccc(C)cc1 | 0.5 |
| COC(=O)/C=C\[C@H]1C[C@H]1c1ccc(C)cc1 | 0.6 |

## C10H12O2S

| isomer | enthalpy above the lowest of these (kcal/mol) |
| --- | --- |
| O=CC[C@H](Cc1cccs1)[C@@H]1CO1 | 0.4 |
| O=CC[C@H](Cc1cccs1)[C@H]1CO1 | 0.0 |

## C6H6N2O

| isomer | enthalpy above the lowest of these (kcal/mol) |
| --- | --- |
| N#CC/C=C/[C@H](O)C#N | 19.0 |
| C#Cc1cc(CN)no1 | 63.2 |
| CC(=[N+]=[N-])c1ccco1 | 38.5 |
| c1nncc2c1CCO2 | 22.0 |
| N#CCCC#CC(N)=O | 20.5 |
| N#C[C@H]1CO[C@H](C#N)C1 | 12.4 |
| C=C[C@H]1C(=O)N[C@@H]1C#N | 18.1 |
| c1cnc2c(c1)NCO2 | 0.0 |